Conformers (calculated, isolated molecules, atoms numbered as in the SMILES, hydrogens last, from a machine-learned potential, ±0.1 kcal/mol)

CN(C)C[C@@H](CN)C(=O)O:

| conformer | shape | relative energy (kcal/mol) |
| --- | --- | --- |
| 1 | C1-N2-C4-C5 -171°; N2-C4-C5-C6 45°; C4-C5-C6-N7 54°; C5-C6-N7-H22 166°; C4-C5-C8-O9 95°; hydrogen bond O10-H···N7 1.80 Å | 0.00 |
| 2 | C1-N2-C4-C5 -77°; N2-C4-C5-C6 172°; C4-C5-C6-N7 -66°; C5-C6-N7-H22 168°; C4-C5-C8-O9 -141°; hydrogen bond O10-H···N2 1.75 Å | 0.35 |
| 3 | C1-N2-C4-C5 -70°; N2-C4-C5-C6 -43°; C4-C5-C6-N7 -170°; C5-C6-N7-H22 -170°; C4-C5-C8-O9 24°; hydrogen bond O10-H···N7 1.76 Å | 1.58 |
| 4 | C1-N2-C4-C5 -170°; N2-C4-C5-C6 57°; C4-C5-C6-N7 -178°; C5-C6-N7-H22 165°; C4-C5-C8-O9 -108° | 2.06 |
| 5 | C1-N2-C4-C5 -73°; N2-C4-C5-C6 179°; C4-C5-C6-N7 57°; C5-C6-N7-H22 -70°; C4-C5-C8-O9 -58° | 2.84 |

CN(C)C[C@@H](CN)CC(=O)O:

| conformer | shape | relative energy (kcal/mol) |
| --- | --- | --- |
| 1 | C1-N2-C4-C5 -170°; N2-C4-C5-C6 43°; C4-C5-C6-N7 52°; C5-C6-N7-H23 167°; C4-C5-C8-C9 -45°; hydrogen bond O11-H···N7 1.71 Å | 0.00 |
| 2 | C1-N2-C4-C5 173°; N2-C4-C5-C6 -170°; C4-C5-C6-N7 67°; C5-C6-N7-H23 -63°; C4-C5-C8-C9 -50°; hydrogen bond O11-H···N2 1.79 Å | 0.26 |
| 3 | C1-N2-C4-C5 -80°; N2-C4-C5-C6 173°; C4-C5-C6-N7 62°; C5-C6-N7-H23 73°; C4-C5-C8-C9 91°; hydrogen bond O11-H···N2 1.70 Å | 0.59 |
| 4 | C1-N2-C4-C5 171°; N2-C4-C5-C6 179°; C4-C5-C6-N7 174°; C5-C6-N7-H23 61°; C4-C5-C8-C9 156° | 0.77 |
| 5 | C1-N2-C4-C5 158°; N2-C4-C5-C6 173°; C4-C5-C6-N7 -176°; C5-C6-N7-H23 68°; C4-C5-C8-C9 92°; hydrogen bond O11-H···N2 1.73 Å | 1.41 |

CN(C)C[C@@H](CN)c1cccs1:

| conformer | shape | relative energy (kcal/mol) |
| --- | --- | --- |
| 1 | C1-N2-C4-C5 -172°; N2-C4-C5-C6 55°; C4-C5-C6-N7 -174°; C5-C6-N7-H24 178°; C4-C5-C8-C9 122° | 0.00 |
| 2 | C1-N2-C4-C5 -162°; N2-C4-C5-C6 62°; C4-C5-C6-N7 64°; C5-C6-N7-H24 75°; C4-C5-C8-C9 -42° | 0.70 |
| 3 | C1-N2-C4-C5 -66°; N2-C4-C5-C6 -175°; C4-C5-C6-N7 -173°; C5-C6-N7-H24 -179°; C4-C5-C8-C9 129° | 0.72 |
| 4 | C1-N2-C4-C5 -166°; N2-C4-C5-C6 61°; C4-C5-C6-N7 -73°; C5-C6-N7-H24 -68°; C4-C5-C8-C9 120°; hydrogen bond N7-H···N2 2.26 Å | 1.06 |
| 5 | C1-N2-C4-C5 -166°; N2-C4-C5-C6 153°; C4-C5-C6-N7 -177°; C5-C6-N7-H24 179°; C4-C5-C8-C9 135° | 1.69 |

COC(=O)[C@@H](CN)CCC#N:

| conformer | shape | relative energy (kcal/mol) |
| --- | --- | --- |
| 1 | C1-O2-C3-O4 3°; O2-C3-C5-C6 57°; C3-C5-C6-N7 57°; C5-C6-N7-H18 74°; C3-C5-C8-C9 69° | 0.00 |
| 2 | C1-O2-C3-O4 0°; O2-C3-C5-C6 147°; C3-C5-C6-N7 71°; C5-C6-N7-H18 174°; C3-C5-C8-C9 65°; hydrogen bond N7-H···O4 2.27 Å | 0.61 |
| 3 | C1-O2-C3-O4 3°; O2-C3-C5-C6 116°; C3-C5-C6-N7 -58°; C5-C6-N7-H18 -72°; C3-C5-C8-C9 60° | 1.04 |
| 4 | C1-O2-C3-O4 0°; O2-C3-C5-C6 -56°; C3-C5-C6-N7 81°; C5-C6-N7-H18 176°; C3-C5-C8-C9 -179° | 1.36 |
| 5 | C1-O2-C3-O4 1°; O2-C3-C5-C6 80°; C3-C5-C6-N7 -71°; C5-C6-N7-H18 53°; C3-C5-C8-C9 61° | 1.67 |